A relaxed molecule, computed positions (Å). Atoms in the order of the SMILES, hydrogens last

{"atoms": ["C", "C", "C", "C", "C", "C", "C", "F", "C", "N", "C", "C", "H", "H", "H", "H", "H", "H", "H", "H", "H", "H"],
 "positions": [[-1.656, 1.078, -2.974], [-0.929, 0.486, -1.801], [-1.622, 0.042, -0.676], [-0.955, -0.53, 0.399], [0.431, -0.672, 0.379], [1.17, -1.244, 1.558], [1.555, -0.157, 2.554], [2.353, -0.697, 3.544], [0.372, 0.443, 3.193], [-0.574, 0.893, 3.68], [1.13, -0.229, -0.743], [0.458, 0.343, -1.817], [-2.566, 1.583, -2.656], [-1.032, 1.797, -3.5], [-1.939, 0.301, -3.685], [-2.699, 0.149, -0.639], [-1.515, -0.859, 1.265], [2.099, -1.715, 1.238], [0.57, -1.99, 2.077], [2.123, 0.63, 2.06], [2.206, -0.334, -0.779], [1.019, 0.68, -2.679]]}

Bonds of each atom but hydrogen, with their lengths:
C1: C2 1.502, H13 1.088, H14 1.088, H15 1.091
C2: C1 1.502, C3 1.394, C12 1.394
C3: C2 1.394, C4 1.388, H16 1.083
C4: C3 1.388, C5 1.393, H17 1.082
C5: C4 1.393, C6 1.504, C11 1.394
C6: C5 1.504, C7 1.524, H18 1.090, H19 1.089
C7: C6 1.524, F8 1.381, C9 1.472, H20 1.089
F8: C7 1.381
C9: C7 1.472, N10 1.155
N10: C9 1.155
C11: C5 1.394, C12 1.390, H21 1.082
C12: C2 1.394, C11 1.390, H22 1.082

Triple bond: C9#N10
Aromatic bonds: C2:C3, C2:C12, C3:C4, C4:C5, C5:C11, C11:C12

C7 [C@H]: H20, F8, C9 anticlockwise seen from C6

SMILES: Cc1ccc(C[C@H](F)C#N)cc1